**Electron affinities of radicals, calculated (gas phase, 298.15 K, machine-learned potential, ±0.6 kcal/mol)**

| radical | anion | electron affinity (kcal/mol) |
| --- | --- | --- |
| [O]CCCc1cccc(Cc2ccccc2)c1 | [O-]CCCc1cccc(Cc2ccccc2)c1 | 49.4 |
| [O]Cc1cccc(CCc2ccccc2)c1 | [O-]Cc1cccc(CCc2ccccc2)c1 | 50.7 |
| [O]CCc1cccc(-c2ccccc2)c1 | [O-]CCc1cccc(-c2ccccc2)c1 | 51.0 |
| [O]Cc1cccc(F)c1 | [O-]Cc1cccc(F)c1 | 53.2 |
| [O]Cc1cccc(Br)c1 | [O-]Cc1cccc(Br)c1 | 55.4 |
| [N-]=[N+]=Nc1cccc(C[S])c1 | [N-]=[N+]=Nc1cccc(C[S-])c1 | 55.6 |